Calculated positions (Å), a relaxed molecule. Atoms in the order of the SMILES, hydrogens last

N#CCC(=N)OCCF

16
N#CCC(=N)OCCF
N -3.816 0.010 1.463
C -2.976 0.394 0.768
C -1.886 0.835 -0.092
C -0.703 -0.109 -0.044
N -0.557 -1.163 0.636
O 0.238 0.357 -0.879
C 1.455 -0.395 -0.944
C 2.369 -0.075 0.206
F 2.776 1.247 0.126
H -2.236 0.914 -1.121
H -1.554 1.827 0.211
H -1.383 -1.356 1.194
H 1.231 -1.460 -0.951
H 1.916 -0.097 -1.882
H 3.256 -0.707 0.152
H 1.870 -0.221 1.160

Bonds of each atom but hydrogen, with their lengths:
N1: C2 1.156
C2: N1 1.156, C3 1.457
C3: C2 1.457, C4 1.514, H10 1.090, H11 1.089
C4: C3 1.514, N5 1.263, O6 1.342
N5: C4 1.263, H12 1.015
O6: C4 1.342, C7 1.432
C7: O6 1.432, C8 1.503, H13 1.088, H14 1.087
C8: C7 1.503, F9 1.386, H15 1.090, H16 1.086
F9: C8 1.386

Angles: N1–C2–C3 178°, C2–C3–C4 112°, C3–C4–N5 129°, C3–C4–O6 108°, N5–C4–O6 123°, C4–O6–C7 116°, O6–C7–C8 112°, C7–C8–F9 110°